Conformers (calculated, gas phase, atoms numbered as in the SMILES, hydrogens last, ±0.4 kJ/mol)

Nc1ncnnc1/N=N/[C@]12CCCCC[C@@H]1CCCC2:

conformer: shape | ΔE (kJ/mol)
1: H21-N1-C2-N3 -178°; N6-C7-N8-N9 178°; N8-N9-C10-C11 -70°; N9 on C10 axial; C11 on C10 equatorial; C15 on C16 equatorial; hydrogen bond N1-H···N9 1.97 Å | 0.0
2: H21-N1-C2-N3 179°; N6-C7-N8-N9 -180°; N8-N9-C10-C11 -40°; N9 on C10 axial; C11 on C10 equatorial; C15 on C16 equatorial; hydrogen bond N1-H···N9 1.97 Å | 2.4
3: H21-N1-C2-N3 -14°; N6-C7-N8-N9 -41°; N8-N9-C10-C11 -78°; N9 on C10 axial; C11 on C10 equatorial; C15 on C16 equatorial | 11.7
4: H21-N1-C2-N3 166°; N6-C7-N8-N9 44°; N8-N9-C10-C11 -43°; N9 on C10 axial; C11 on C10 equatorial; C15 on C16 equatorial | 12.6
5: H21-N1-C2-N3 -167°; N6-C7-N8-N9 -45°; N8-N9-C10-C11 144°; N9 on C10 axial; C11 on C10 equatorial; C15 on C16 equatorial | 17.2

Nc1ncsc1C[C@]1(C(F)(F)F)CC[C@H](Cl)[C@H]1/C=N/O:

1: H21-N1-C2-N3 150°; S5-C6-C7-C8 -88°; C6-C7-C8-C9 172°; C7-C8-C9-F10 172°; C15-C17-C18-N19 -135°; hydrogen bond N1-H···N19 2.10 Å | 0.0
2: H21-N1-C2-N3 23°; S5-C6-C7-C8 89°; C6-C7-C8-C9 165°; C7-C8-C9-F10 52°; C15-C17-C18-N19 -130° | 3.7
3: H21-N1-C2-N3 153°; S5-C6-C7-C8 93°; C6-C7-C8-C9 171°; C7-C8-C9-F10 54°; C15-C17-C18-N19 -134° | 8.4
4: H21-N1-C2-N3 -16°; S5-C6-C7-C8 -84°; C6-C7-C8-C9 -177°; C7-C8-C9-F10 178°; C15-C17-C18-N19 13° | 9.9

Nc1ncsc1C[C@]1(C(F)(F)F)CC[C@@H](Cl)[C@H]1/C=N\O:

1: H21-N1-C2-N3 -161°; S5-C6-C7-C8 -92°; C6-C7-C8-C9 170°; C7-C8-C9-F10 172°; C15-C17-C18-N19 -150°; hydrogen bond N1-H···O20 2.17 Å | 0.0
2: H21-N1-C2-N3 20°; S5-C6-C7-C8 -84°; C6-C7-C8-C9 173°; C7-C8-C9-F10 173°; C15-C17-C18-N19 -148°; hydrogen bond N1-H···O20 2.03 Å | 0.9
3: H21-N1-C2-N3 -21°; S5-C6-C7-C8 84°; C6-C7-C8-C9 163°; C7-C8-C9-F10 -68°; C15-C17-C18-N19 -140° | 9.4
4: H21-N1-C2-N3 23°; S5-C6-C7-C8 88°; C6-C7-C8-C9 164°; C7-C8-C9-F10 54°; C15-C17-C18-N19 -92° | 10.0
5: H21-N1-C2-N3 -164°; S5-C6-C7-C8 -91°; C6-C7-C8-C9 -177°; C7-C8-C9-F10 -59°; C15-C17-C18-N19 -146° | 13.8

Nc1nn(/C=C/[C@]23CNCC[C@H]2CNO3)cc1B(O)O:

1: H21-N1-C2-N3 159°; N3-N4-C5-C6 173°; C5-C6-C7-C8 -100°; C16-C17-B18-O19 9°; C17-B18-O19-H37 3°; C6 on C7 equatorial; O15 on C7 axial; C13 on C12 equatorial; hydrogen bond N1-H···O20 2.23 Å | 0.0
2: H21-N1-C2-N3 158°; N3-N4-C5-C6 179°; C5-C6-C7-C8 -120°; C16-C17-B18-O19 -171°; C17-B18-O19-H37 -180°; C6 on C7 equatorial; O15 on C7 axial; C13 on C12 equatorial; hydrogen bond N1-H···O19 2.26 Å | 0.4
3: H21-N1-C2-N3 -8°; N3-N4-C5-C6 2°; C5-C6-C7-C8 23°; C16-C17-B18-O19 164°; C17-B18-O19-H37 -4°; C6 on C7 axial; O15 on C7 equatorial; C13 on C12 axial | 3.7
4: H21-N1-C2-N3 -2°; N3-N4-C5-C6 1°; C5-C6-C7-C8 -130°; C16-C17-B18-O19 159°; C17-B18-O19-H37 -4°; C6 on C7 axial; O15 on C7 equatorial; C13 on C12 axial | 9.7
5: H21-N1-C2-N3 24°; N3-N4-C5-C6 -1°; C5-C6-C7-C8 -60°; C16-C17-B18-O19 8°; C17-B18-O19-H37 3°; C6 on C7 axial; O15 on C7 equatorial; C13 on C12 axial; hydrogen bond N1-H···O20 2.23 Å | 12.2

Nc1nn(/C=C/[C@]23CNCC[C@@H]2CNO3)cc1B(O)O:

1: H21-N1-C2-N3 24°; N3-N4-C5-C6 1°; C5-C6-C7-C8 -128°; C16-C17-B18-O19 9°; C17-B18-O19-H37 3°; C6 on C7 axial; O15 on C7 equatorial; C13 on C12 equatorial; hydrogen bond N1-H···O20 2.23 Å | 0.0
2: H21-N1-C2-N3 159°; N3-N4-C5-C6 2°; C5-C6-C7-C8 -133°; C16-C17-B18-O19 -171°; C17-B18-O19-H37 -180°; C6 on C7 axial; O15 on C7 equatorial; C13 on C12 equatorial; hydrogen bond N1-H···O19 2.24 Å | 0.7
3: H21-N1-C2-N3 159°; N3-N4-C5-C6 2°; C5-C6-C7-C8 -111°; C16-C17-B18-O19 -170°; C17-B18-O19-H37 -179°; C6 on C7 axial; O15 on C7 equatorial; C13 on C12 equatorial; hydrogen bond N1-H···O19 2.24 Å | 4.7
4: H21-N1-C2-N3 -24°; N3-N4-C5-C6 175°; C5-C6-C7-C8 -128°; C16-C17-B18-O19 171°; C17-B18-O19-H37 179°; C6 on C7 axial; O15 on C7 equatorial; C13 on C12 equatorial; hydrogen bond N1-H···O19 2.25 Å | 13.8

Nc1nn(/C=C\[C@]23CNCC[C@@H]2CNO3)cc1B(O)O:

1: H21-N1-C2-N3 -159°; N3-N4-C5-C6 154°; C5-C6-C7-C8 -61°; C16-C17-B18-O19 172°; C17-B18-O19-H37 179°; C6 on C7 axial; O15 on C7 equatorial; C13 on C12 equatorial; hydrogen bond N1-H···O19 2.26 Å | 0.0
2: H21-N1-C2-N3 158°; N3-N4-C5-C6 156°; C5-C6-C7-C8 -59°; C16-C17-B18-O19 7°; C17-B18-O19-H37 -179°; C6 on C7 axial; O15 on C7 equatorial; C13 on C12 equatorial; hydrogen bond N1-H···O20 2.28 Å | 7.4
3: H21-N1-C2-N3 -161°; N3-N4-C5-C6 22°; C5-C6-C7-C8 -82°; C16-C17-B18-O19 174°; C17-B18-O19-H37 -180°; C6 on C7 axial; O15 on C7 equatorial; C13 on C12 equatorial; hydrogen bond N1-H···O19 2.23 Å | 9.9
4: H21-N1-C2-N3 -160°; N3-N4-C5-C6 32°; C5-C6-C7-C8 -88°; C16-C17-B18-O19 -5°; C17-B18-O19-H37 -1°; C6 on C7 axial; O15 on C7 equatorial; C13 on C12 equatorial; hydrogen bond N1-H···O20 2.24 Å | 11.3